Calculated bond dissociation enthalpy by substituent (gas phase, 298.15 K, ±2 kJ/mol):

substituent: molecule, product, bond dissociation enthalpy (kJ/mol)
cyclopropyl: Nc1ccc(C(NC2CC2)C(=O)O)cc1, Nc1ccc(C([C]=O)NC2CC2)cc1 + [OH], 454.5
H: Nc1ccc(C(N)C(=O)O)cc1, Nc1ccc(C(N)[C]=O)cc1 + [OH], 455.4
methyl: CNC(C(=O)O)c1ccc(N)cc1, CNC([C]=O)c1ccc(N)cc1 + [OH], 456.9
acetamido: CC(=O)NNC(C(=O)O)c1ccc(N)cc1, CC(=O)NNC([C]=O)c1ccc(N)cc1 + [OH], 457.5
chloromethyl: Nc1ccc(C(NCCl)C(=O)O)cc1, Nc1ccc(C([C]=O)NCCl)cc1 + [OH], 457.9
chloro: Nc1ccc(C(NCl)C(=O)O)cc1, Nc1ccc(C([C]=O)NCl)cc1 + [OH], 459.1
phenyl: Nc1ccc(C(Nc2ccccc2)C(=O)O)cc1, Nc1ccc(C([C]=O)Nc2ccccc2)cc1 + [OH], 460.4
trifluoromethoxy: Nc1ccc(C(NOC(F)(F)F)C(=O)O)cc1, Nc1ccc(C([C]=O)NOC(F)(F)F)cc1 + [OH], 461.0

ethyl: C#CCC(=O)NCCC, C#CCC(=O)[N]CCC + [H], 457.9
H: C#CCC(=O)NC, C#CCC(=O)[N]C + [H], 458.3
isopropyl: C#CCC(=O)NCC(C)C, C#CCC(=O)[N]CC(C)C + [H], 458.9
methylthio: C#CCC(=O)NCSC, C#CCC(=O)[N]CSC + [H], 459.4
cyclopropyl: C#CCC(=O)NCC1CC1, C#CCC(=O)[N]CC1CC1 + [H], 459.6
methoxy: C#CCC(=O)NCOC, C#CCC(=O)[N]COC + [H], 464.1
bromo: C#CCC(=O)NCBr, C#CCC(=O)[N]CBr + [H], 467.8
acetoxy: C#CCC(=O)NCOC(C)=O, C#CCC(=O)[N]COC(C)=O + [H], 472.7